Reaction thermochemistry, calculated (isolated molecules, 298.15 K, ±3 kJ/mol)

reaction: type, ΔH (kJ/mol)
C#CCC=CC(=O)CCCO + [H][H] (hydrogen) → C#CCC=CC(O)CCCO: hydrogenation of the C=O bond, -50.6
C#CCC=CC(=O)CCCO + Cl (hydrogen chloride) → C#CCC(Cl)CC(=O)CCCO: addition of hydrogen chloride to the C=C bond, -64.3
C#CCC=CC(=O)CCl + CN (methylamine) → C#CCC=CC(CCl)=NC + O (water): imine formation with methylamine, -10.1
C#CCC=CC(=O)CCl + NO (hydroxylamine) → C#CCC=CC(CCl)=NO + O (water): oxime formation, -52.8